## Vibrations, calculated (isolated molecules, harmonic)

### COB(O/C=N/O[C@H](C)CNN)n1ccc(Oc2nncs2)n1, C10H16BN7O4S

Vibrational wavenumbers, cm⁻¹: 15, 19, 39, 44, 55, 68, 69, 74, 85, 96, 110, 133, 148, 156, 170, 179, 195, 210, 227, 273, 290, 304, 338, 345, 351, 372, 372, 411, 432, 456, 506, 520, 550, 601, 606, 617, 632, 665, 667, 697, 725, 768, 783, 822, 849, 855, 883, 903, 911, 920, 922, 951, 964, 989, 1018, 1024, 1048, 1069, 1084, 1099, 1138, 1144, 1160, 1175, 1193, 1193, 1202, 1240, 1257, 1266, 1275, 1289, 1329, 1347, 1354, 1366, 1385, 1410, 1416, 1420, 1433, 1464, 1473, 1492, 1500, 1510, 1511, 1511, 1512, 1522, 1525, 1527, 1608, 1681, 1694, 2957, 3044, 3056, 3057, 3077, 3121, 3135, 3145, 3163, 3193, 3221, 3275, 3294, 3419, 3528, 3559
Zero-point energy: 186.5 kcal/mol
Entropy at 298.15 K (vibrations below 60 cm^-1 counted as 60): 685.5 J/(mol K)
Rotational constants (GHz): 0.260, 0.194, 0.113

### CC[C@]12CCC[C@]1(/C=N/O)OCN2, C9H16N2O2

Vibrational wavenumbers, cm⁻¹: 67, 89, 131, 158, 196, 216, 222, 275, 289, 327, 339, 365, 395, 408, 434, 440, 536, 598, 654, 690, 724, 765, 790, 814, 859, 878, 899, 906, 944, 960, 965, 974, 994, 1025, 1035, 1048, 1069, 1098, 1106, 1165, 1180, 1205, 1216, 1220, 1252, 1266, 1280, 1294, 1303, 1310, 1332, 1359, 1367, 1396, 1414, 1437, 1462, 1494, 1499, 1502, 1517, 1519, 1526, 1534, 1688, 3043, 3060, 3064, 3072, 3073, 3086, 3102, 3107, 3111, 3114, 3123, 3134, 3140, 3143, 3510, 3839
Zero-point energy: 158.9 kcal/mol
Entropy at 298.15 K (vibrations below 60 cm^-1 counted as 60): 447.5 J/(mol K)
Rotational constants (GHz): 1.285, 0.687, 0.578

### CC[C@]12CCC[C@@]1(/C=N/O)OCN2, C9H16N2O2

Vibrational wavenumbers, cm⁻¹: 58, 70, 122, 156, 179, 204, 214, 230, 286, 322, 336, 357, 378, 395, 424, 457, 527, 578, 597, 649, 693, 770, 796, 830, 855, 882, 933, 944, 950, 962, 967, 988, 992, 1026, 1050, 1076, 1095, 1115, 1125, 1139, 1175, 1204, 1228, 1240, 1251, 1279, 1290, 1298, 1326, 1348, 1350, 1365, 1380, 1390, 1412, 1439, 1477, 1484, 1488, 1496, 1506, 1512, 1519, 1534, 1697, 3019, 3030, 3041, 3044, 3049, 3070, 3073, 3097, 3110, 3115, 3119, 3129, 3130, 3137, 3509, 3845
Zero-point energy: 158.6 kcal/mol
Entropy at 298.15 K (vibrations below 60 cm^-1 counted as 60): 455.9 J/(mol K)
Rotational constants (GHz): 1.009, 0.678, 0.603

### CC[C@]12CCC[C@@]1(/C=N\O)OCN2, C9H16N2O2

Vibrational wavenumbers, cm⁻¹: 63, 107, 140, 165, 189, 216, 220, 243, 281, 312, 335, 375, 397, 436, 458, 518, 569, 578, 611, 665, 693, 790, 796, 829, 845, 888, 891, 910, 934, 951, 962, 987, 989, 1030, 1051, 1080, 1092, 1116, 1127, 1138, 1166, 1187, 1220, 1235, 1247, 1280, 1296, 1326, 1329, 1350, 1352, 1362, 1372, 1381, 1392, 1411, 1477, 1485, 1490, 1494, 1507, 1512, 1519, 1535, 1703, 3022, 3039, 3042, 3046, 3050, 3088, 3102, 3108, 3111, 3116, 3132, 3136, 3147, 3172, 3507, 3839
Zero-point energy: 159.1 kcal/mol
Entropy at 298.15 K (vibrations below 60 cm^-1 counted as 60): 445.4 J/(mol K)
Rotational constants (GHz): 0.961, 0.828, 0.716

### CC(=O)[C@H]1CCC[C@]2(O)SCC[C@H](CCO)[C@H]12, C13H22O3S

Vibrational wavenumbers, cm⁻¹: 51, 64, 83, 91, 130, 144, 157, 170, 189, 221, 238, 242, 267, 284, 300, 313, 323, 345, 383, 410, 421, 444, 463, 471, 478, 544, 559, 568, 601, 610, 658, 708, 771, 832, 841, 858, 879, 911, 933, 940, 965, 981, 997, 1014, 1026, 1051, 1064, 1070, 1084, 1089, 1100, 1108, 1124, 1140, 1150, 1162, 1182, 1193, 1218, 1232, 1244, 1278, 1294, 1301, 1316, 1322, 1333, 1346, 1359, 1370, 1374, 1379, 1388, 1392, 1394, 1406, 1412, 1423, 1434, 1470, 1472, 1481, 1485, 1486, 1494, 1504, 1508, 1518, 1760, 3020, 3027, 3027, 3033, 3038, 3038, 3042, 3045, 3053, 3057, 3059, 3069, 3075, 3077, 3084, 3095, 3106, 3108, 3113, 3161, 3802, 3809
Zero-point energy: 214.0 kcal/mol
Entropy at 298.15 K (vibrations below 60 cm^-1 counted as 60): 546.9 J/(mol K)
Rotational constants (GHz): 0.597, 0.363, 0.299

### CC(=O)[C@H]1CCC[C@]2(O)SCC[C@@H](CCO)[C@H]12, C13H22O3S

Vibrational wavenumbers, cm⁻¹: 41, 62, 78, 98, 126, 136, 156, 162, 180, 220, 236, 249, 262, 290, 297, 314, 323, 340, 369, 399, 411, 422, 459, 492, 508, 540, 562, 581, 587, 621, 668, 698, 766, 809, 865, 869, 878, 888, 916, 933, 951, 980, 987, 1000, 1019, 1027, 1059, 1066, 1081, 1083, 1110, 1115, 1127, 1132, 1152, 1162, 1196, 1214, 1224, 1233, 1259, 1275, 1280, 1292, 1309, 1327, 1329, 1364, 1370, 1372, 1381, 1384, 1386, 1390, 1392, 1406, 1406, 1417, 1427, 1477, 1480, 1481, 1485, 1492, 1493, 1496, 1504, 1530, 1755, 3006, 3023, 3023, 3026, 3029, 3031, 3039, 3043, 3044, 3064, 3069, 3071, 3081, 3087, 3094, 3107, 3114, 3118, 3126, 3157, 3798, 3836
Zero-point energy: 214.0 kcal/mol
Entropy at 298.15 K (vibrations below 60 cm^-1 counted as 60): 548.7 J/(mol K)
Rotational constants (GHz): 0.487, 0.432, 0.336